## Computed bonds broken and formed (gas phase, 298.15 K, bond dissociation enthalpies in kcal/mol, ±0.5 kcal/mol)

C=CCC(Br)OC + chloromethane, CCl -> methane, C + C=CC(Cl)C(Br)OC; broken H-C in C=CCC(Br)OC 86.1, C-Cl in chloromethane, CCl 83.6; formed H-C in methane, C 104.7, C-Cl in C=CC(Cl)C(Br)OC 68.7; ΔH 169.7 - 173.4 = -3.7 kcal/mol